Bond dissociation enthalpies, computed (gas phase, 298.15 K, some bonds left out, machine-learned potential, ±0.5 kcal/mol)

C=CCC[N+](C)(C)[O-]:

bond: radicals formed | bond dissociation enthalpy (kcal/mol)
- C-H: [CH]=CCC[N+](C)(C)[O-] + hydrogen atom, [H] | 111.2
- C-H: C=[C]CC[N+](C)(C)[O-] + hydrogen atom, [H] | 108.2
- C-H: [CH2][N+](C)([O-])CCC=C + hydrogen atom, [H] | 102.2
- C-H: C=CC[CH][N+](C)(C)[O-] + hydrogen atom, [H] | 100.4
- C-C: vinyl radical, [CH]=C + [CH2]C[N+](C)(C)[O-] | 100.3
- C-H: C=C[CH]C[N+](C)(C)[O-] + hydrogen atom, [H] | 85.4
- C-C: allyl radical, [CH2]C=C + [CH2][N+](C)(C)[O-] | 76.0

Cc1ccc(CCC=O)cc1:

- C-H: Cc1[c]cc(CCC=O)cc1 + hydrogen atom, [H] | 112.4
- C-H: Cc1c[c]c(CCC=O)cc1 + hydrogen atom, [H] | 112.4
- C-C: methyl radical, [CH3] + O=CCCc1cc[c]cc1 | 103.4
- C-C: Cc1cc[c]cc1 + [CH2]CC=O | 102.8
- C-H: Cc1ccc(C[CH]C=O)cc1 + hydrogen atom, [H] | 90.4
- C-H: [CH2]c1ccc(CCC=O)cc1 + hydrogen atom, [H] | 89.5
- C-H: Cc1ccc(CC[C]=O)cc1 + hydrogen atom, [H] | 89.0
- C-H: Cc1ccc([CH]CC=O)cc1 + hydrogen atom, [H] | 88.1
- C-C: [CH2]Cc1ccc(C)cc1 + formyl radical, [CH]=O | 84.2
- C-C: [CH2]c1ccc(C)cc1 + [CH2]C=O | 70.6

BCC#C:

- C-H: BCC#[C] + hydrogen atom, [H] | 133.3
- C-C: B[CH2] + [C]#C | 116.8
- C-B: [BH2] + C#C[CH2] | 92.8
- C-H: B[CH]C#C + hydrogen atom, [H] | 81.6

CC(=O)C=CCC=O:

- C-H: CC(=O)[C]=CCC=O + hydrogen atom, [H] | 110.6
- C-H: CC(=O)C=[C]CC=O + hydrogen atom, [H] | 108.4
- C-H: [CH2]C(=O)C=CCC=O + hydrogen atom, [H] | 96.8
- C-C: acetyl radical, C[C]=O + [CH]=CCC=O | 96.4
- C-C: [CH]=CC(C)=O + [CH2]C=O | 93.6
- C-H: CC(=O)C=CC[C]=O + hydrogen atom, [H] | 89.5
- C-C: methyl radical, [CH3] + O=[C]C=CCC=O | 84.8
- C-H: CC(=O)C=C[CH]C=O + hydrogen atom, [H] | 80.2
- C-C: [CH2]C=CC(C)=O + formyl radical, [CH]=O | 65.7

O=C(C=CC(O)Oc1ccccc1)C1CC1:

- C-H: O=C(C=CC(O)Oc1cc[c]cc1)C1CC1 + hydrogen atom, [H] | 113.7
- C-H: O=C(C=CC(O)Oc1[c]cccc1)C1CC1 + hydrogen atom, [H] | 113.0
- C-H: O=C(C=CC(O)Oc1c[c]ccc1)C1CC1 + hydrogen atom, [H] | 112.6
- C-H: O=C(C=CC(O)Oc1ccccc1)C1[CH]C1 + hydrogen atom, [H] | 109.6
- O-H: [O]C(C=CC(=O)C1CC1)Oc1ccccc1 + hydrogen atom, [H] | 107.9
- C-H: O=C(C=[C]C(O)Oc1ccccc1)C1CC1 + hydrogen atom, [H] | 107.8
- C-H: O=C([C]=CC(O)Oc1ccccc1)C1CC1 + hydrogen atom, [H] | 107.6
- C-H: O=C(C=CC(O)Oc1ccccc1)[C]1CC1 + hydrogen atom, [H] | 104.5
- C-O: [O]C(O)C=CC(=O)C1CC1 + phenyl radical, [c]1ccccc1 | 101.2
- C-C: [CH]=CC(=O)C1CC1 + O[CH]Oc1ccccc1 | 98.9
- C-C: O=[C]C1CC1 + [CH]=CC(O)Oc1ccccc1 | 96.7
- C-C: O=[C]C=CC(O)Oc1ccccc1 + [CH]1CC1 | 95.5
- C-O: O=C(C=C[CH]Oc1ccccc1)C1CC1 + hydroxyl radical, [OH] | 79.4
- C-H: O=C(C=C[C](O)Oc1ccccc1)C1CC1 + hydrogen atom, [H] | 77.5
- C-O: O=C(C=C[CH]O)C1CC1 + phenoxy radical, [O]c1ccccc1 | 49.7